Bonds broken and formed (calculated, isolated molecules, 298.15 K, bond dissociation enthalpies in kJ/mol, machine-learned potential, ±2 kJ/mol):

C#CCNC(=O)CC(C)C + chlorine, ClCl → C#CCNC(=O)CC(C)(C)Cl + hydrogen chloride, Cl; broken C-H in C#CCNC(=O)CC(C)C 406.4, Cl-Cl in chlorine, ClCl 242.0; formed C-Cl in C#CCNC(=O)CC(C)(C)Cl 354.8, H-Cl in hydrogen chloride, Cl 431.1; ΔH 648.4 - 785.9 = -137.5 kJ/mol